Computed isomers of C9H14NP (isolated molecules, 298.15 K, machine-learned potential, ±0.5 kcal/mol)

| isomer | relative enthalpy (kcal/mol) |
| --- | --- |
| CP(C)[C@@H]1CCc2cc[nH]c21 | 6.1 |
| CP(C)c1ccccc1CN | 0.0 |